Bonds broken and formed, computed (isolated molecules, 298.15 K, bond dissociation enthalpies in kJ/mol, ±2 kJ/mol):

NNc1nccnn1 + [H][H] (hydrogen) → NN (hydrazine) + c1cnncn1: ΔH 15 kJ/mol
  broken: N-C in NNc1nccnn1 385, H-H in [H][H] (hydrogen) 435
  formed: N-H in NN (hydrazine) 344, C-H in c1cnncn1 461

CC(C)(C)CNCC#N + O (water) → CC(C)(C)O (tert-butanol) + CNCC#N: ΔH 39 kJ/mol
  broken: C-C in CC(C)(C)CNCC#N 341, O-H in O (water) 496
  formed: C-O in CC(C)(C)O (tert-butanol) 402, C-H in CNCC#N 396

OB(O)c1ccon1 + CCl (chloromethane) → C (methane) + OB(O)c1nocc1Cl: ΔH 3 kJ/mol
  broken: H-C in OB(O)c1ccon1 510, C-Cl in CCl (chloromethane) 350
  formed: H-C in C (methane) 438, C-Cl in OB(O)c1nocc1Cl 419

Nc1coc(Cl)n1 + C (methane) → Cc1coc(Cl)n1 + N (ammonia): ΔH -17 kJ/mol
  broken: C-N in Nc1coc(Cl)n1 464, C-H in C (methane) 438
  formed: C-C in Cc1coc(Cl)n1 470, N-H in N (ammonia) 449